## Electron affinities of radicals, computed (gas phase, 298.15 K, ±0.5 kcal/mol)

radical: anion | electron affinity (kcal/mol)
O=C(O)[C]1CCCCC1c1ccccc1: O=C(O)[C-]1CCCCC1c1ccccc1 | 41.9
O=C(O)[C]1CCCCC1O: O=C(O)[C-]1CCCCC1O | 46.4
O=CC1CCCC[C]1C(=O)O: O=CC1CCCC[C-]1C(=O)O | 47.2
[O]C(=O)C1CCCCC1c1ccccc1: O=C([O-])C1CCCCC1c1ccccc1 | 80.4
[O]C(=O)C1CCCCC1C=O: O=CC1CCCCC1C(=O)[O-] | 86.0
[O]C(=O)C1CCCCC1O: O=C([O-])C1CCCCC1O | 89.9